Computed isomers of C10H12O3 (gas phase, 298.15 K, machine-learned potential, ±2 kJ/mol)

isomer: ΔH relative to the lowest isomer listed (kJ/mol)
C=C(CO/C=C\c1ccco1)OC: 0
C=C(C#CC)CO/C=C/C(=O)OC: 26
C#CCC(=C)CO/C=C/C(=O)OC: 50